Computed positions (Å), relaxed molecules. Atoms in no particular order

H1: at (-0.473, 1.919, 2.825)
H2: at (0.549, -2.266, 0.493)
N3: at (2.382, -0.295, 0.239)
H4: at (3.021, 0.472, 0.408)
C5: at (0.336, 0.988, -0.235)
H6: at (2.939, -1.079, -0.078)
N7: at (-2.696, 0.900, 0.601)
C8: at (1.415, 0.070, -0.801)
H9: at (0.841, 0.370, 1.606)
H10: at (-0.872, 2.735, 1.296)
C11: at (0.905, -1.494, -2.637)
H12: at (1.857, 0.617, -1.637)
H13: at (-2.217, 1.227, -0.226)
C14: at (-0.780, 1.770, 1.796)
C15: at (-2.144, 1.083, 1.822)
O16: at (-0.395, 1.636, -0.976)
H17: at (-0.917, -1.466, -0.047)
N18: at (0.231, 0.997, 1.105)
C19: at (0.762, -1.179, -1.349)
O20: at (-2.666, 0.738, 2.865)
H21: at (-3.591, 0.452, 0.545)
H22: at (1.469, -0.864, -3.311)
H23: at (-0.368, -2.932, -0.867)
C24: at (-0.037, -2.012, -0.391)
H25: at (0.450, -2.385, -3.047)

Bonds of each atom but hydrogen, with their lengths:
N3: H4 1.013, H6 1.013, C8 1.466
C5: C8 1.526, O16 1.226, N18 1.344
N7: H13 1.010, C15 1.352, H21 1.002
C8: N3 1.466, C5 1.526, H12 1.092, C19 1.512
C11: C19 1.334, H22 1.081, H25 1.081
C14: H1 1.084, H10 1.091, C15 1.527, N18 1.448
C15: N7 1.352, C14 1.527, O20 1.216
O16: C5 1.226
N18: C5 1.344, H9 1.008, C14 1.448
C19: C8 1.512, C11 1.334, C24 1.500
O20: C15 1.216
C24: H2 1.091, H17 1.091, C19 1.500, H23 1.087

Double bonds: C5=O16, C11=C19, C15=O20

C8 [C@H]: H12, N3, C5 anticlockwise seen from C19

SMILES: C=C(C)[C@H](N)C(=O)NCC(N)=O

Atoms in the order of the SMILES: C11, C19, C24, C8, N3, C5, O16, N18, C14, C15, N7, O20

Cl1: at (-2.031, 3.225, -3.293)
C2: at (0.628, 0.577, -1.943)
C3: at (0.073, -1.918, 0.818)
C4: at (-0.978, -2.445, 1.778)
O5: at (-0.415, -2.872, 3.001)
C6: at (-0.049, 1.935, -0.082)
H7: at (0.011, 2.180, 0.970)
H8: at (-1.494, 3.469, -0.518)
C9: at (1.613, 0.094, 0.339)
H10: at (1.222, -0.230, -2.351)
C11: at (0.724, 0.888, -0.589)
H12: at (-1.737, -1.675, 1.945)
C13: at (0.753, -0.671, 1.326)
H14: at (-0.287, 1.054, -3.834)
H15: at (0.848, -2.674, 0.660)
C16: at (-0.973, 2.329, -2.257)
H17: at (2.267, 0.754, 0.906)
H18: at (-1.470, -3.313, 1.343)
O19: at (0.602, -0.271, 2.463)
C20: at (-0.216, 1.294, -2.784)
H21: at (-0.360, -1.701, -0.162)
C22: at (-0.897, 2.659, -0.909)
H23: at (2.217, -0.604, -0.240)
H24: at (-0.049, -2.083, 3.412)

Bonds of each atom but hydrogen, with their lengths:
Cl1: C16 1.731
C2: H10 1.082, C11 1.393, C20 1.391
C3: C4 1.518, C13 1.508, H15 1.094, H21 1.093
C4: C3 1.518, O5 1.412, H12 1.094, H18 1.088
O5: C4 1.412, H24 0.962
C6: H7 1.082, C11 1.397, C22 1.388
C9: C11 1.511, C13 1.516, H17 1.088, H23 1.090
C11: C2 1.393, C6 1.397, C9 1.511
C13: C3 1.508, C9 1.516, O19 1.215
C16: Cl1 1.731, C20 1.386, C22 1.390
O19: C13 1.215
C20: C2 1.391, H14 1.079, C16 1.386
C22: C6 1.388, H8 1.080, C16 1.390

Double bond: C13=O19
Aromatic bonds: C2:C11, C2:C20, C6:C11, C6:C22, C16:C20, C16:C22

SMILES: O=C(CCO)Cc1ccc(Cl)cc1

Atoms in the order of the SMILES: O19, C13, C3, C4, O5, C9, C11, C2, C20, C16, Cl1, C22, C6

H1: at (-0.469, 0.814, 1.644)
H2: at (2.729, -0.171, 0.168)
N3: at (1.528, -1.651, 1.668)
C4: at (-0.429, -0.194, 1.222)
H5: at (-0.917, -0.863, 1.927)
H6: at (-0.295, 1.766, -2.837)
H7: at (-2.266, -0.224, 0.130)
N8: at (1.823, 0.217, 0.375)
C9: at (-0.455, 0.881, -2.239)
H10: at (-0.986, -1.145, -0.644)
C11: at (-1.200, -0.218, -0.110)
H12: at (1.392, 0.724, -0.379)
C13: at (-0.929, 0.958, -0.996)
C14: at (1.015, -0.622, 1.108)
H15: at (0.829, -2.128, 2.228)
H16: at (-1.150, 1.934, -0.575)
H17: at (-0.222, -0.076, -2.690)

Bonds of each atom but hydrogen, with their lengths:
N3: C14 1.279, H15 1.015
C4: H1 1.094, H5 1.088, C11 1.539, C14 1.510
N8: H2 1.007, H12 1.006, C14 1.376
C9: H6 1.080, C13 1.333, H17 1.083
C11: C4 1.539, H7 1.093, H10 1.091, C13 1.497
C13: C9 1.333, C11 1.497, H16 1.086
C14: N3 1.279, C4 1.510, N8 1.376

Double bonds: N3=C14, C9=C13

SMILES: C=CCCC(=N)N

Atoms in the order of the SMILES: C9, C13, C11, C4, C14, N3, N8